## Computed bonds broken and formed (gas phase, 298.15 K, bond dissociation enthalpies in kJ/mol, machine-learned potential, ±2 kJ/mol)

CC(CC=O)S(C)=O + water, O → CS(=O)C(O)CC=O + methane, C
Broken: C-C in CC(CC=O)S(C)=O 368.2, O-H in water, O 496.4
Formed: C-O in CS(=O)C(O)CC=O 404.5, C-H in methane, C 438.0
ΔH = 864.6 - 842.5 = 22.1 kJ/mol

C=CCC1COC(=O)C1P(C)C + hydrogen chloride, Cl → C=CCC1C(Cl)OC(=O)C1P(C)C + hydrogen, [H][H]
Broken: C-H in C=CCC1COC(=O)C1P(C)C 407.7, Cl-H in hydrogen chloride, Cl 431.1
Formed: C-Cl in C=CCC1C(Cl)OC(=O)C1P(C)C 349.7, H-H in hydrogen, [H][H] 435.4
ΔH = 838.8 - 785.1 = 53.7 kJ/mol

CCC[N+](=O)[O-] + hydrogen bromide, Br → O=[N+]([O-])CCCBr + hydrogen, [H][H]
Broken: C-H in CCC[N+](=O)[O-] 427.2, Br-H in hydrogen bromide, Br 364.7
Formed: C-Br in O=[N+]([O-])CCCBr 296.5, H-H in hydrogen, [H][H] 435.4
ΔH = 791.9 - 731.9 = 60.0 kJ/mol

COCC(=O)F + hydrogen, [H][H] → methane, C + O=C(F)CO
Broken: C-O in COCC(=O)F 360.0, H-H in hydrogen, [H][H] 435.4
Formed: C-H in methane, C 438.0, O-H in O=C(F)CO 456.7
ΔH = 795.4 - 894.7 = -99.3 kJ/mol

CS(=O)(=O)c1cccc(C(=O)OCCl)c1 + chlorine, ClCl → hydrogen chloride, Cl + CS(=O)(=O)c1ccc(Cl)c(C(=O)OCCl)c1
Broken: H-C in CS(=O)(=O)c1cccc(C(=O)OCCl)c1 480.1, Cl-Cl in chlorine, ClCl 242.0
Formed: H-Cl in hydrogen chloride, Cl 431.1, C-Cl in CS(=O)(=O)c1ccc(Cl)c(C(=O)OCCl)c1 389.9
ΔH = 722.1 - 821.0 = -98.9 kJ/mol